Calculated conformers of CSNC(=S)Nc1ccc(C#N)cc1 (gas phase, atoms numbered as in the SMILES, hydrogens last, machine-learned potential, ±0.1 kcal/mol)

conformer	shape	ΔE (kcal/mol)
1	C1-S2-N3-C4 86°; S2-N3-C4-S5 -177°; N3-C4-N6-C7 179°; C4-N6-C7-C8 -166°	0.00
2	C1-S2-N3-C4 81°; S2-N3-C4-S5 -170°; N3-C4-N6-C7 -179°; C4-N6-C7-C8 -7°	0.06
3	C1-S2-N3-C4 67°; S2-N3-C4-S5 -139°; N3-C4-N6-C7 30°; C4-N6-C7-C8 -162°	4.02
4	C1-S2-N3-C4 -77°; S2-N3-C4-S5 6°; N3-C4-N6-C7 15°; C4-N6-C7-C8 35°	4.05